A distorted molecule, calculated positions (Å) and forces (kJ/mol/Å, ±0.9). Atoms in the order of the SMILES, hydrogens last

CN(C)C/C(=N\O)B(O)O

Energy above the relaxed shape: 356.5 kJ/mol

{"atoms": ["C", "N", "C", "C", "C", "N", "O", "B", "O", "O", "H", "H", "H", "H", "H", "H", "H", "H", "H", "H", "H"],
 "positions": [[0.782, 1.355, -2.036], [0.616, 0.598, -0.661], [0.584, 1.745, 0.393], [-0.693, -0.055, -0.616], [-0.591, -1.222, 0.555], [-1.601, -1.479, 1.14], [-2.77, -1.013, 0.588], [0.845, -1.613, 1.016], [1.955, -1.281, 0.711], [0.762, -2.461, 2.211], [-0.239, 2.003, -2.342], [1.641, 2.075, -1.927], [0.89, 0.67, -2.698], [0.426, 1.278, 1.339], [-0.17, 2.494, 0.18], [1.495, 2.331, 0.264], [-0.635, -0.684, -1.449], [-1.383, 0.615, -0.583], [-3.405, -1.532, 1.009], [1.807, -0.506, 0.169], [-0.079, -2.951, 2.42]],
 "forces": [[-273.1, 485.6, 545.3], [27.2, 399.3, -36.6], [54.4, -86.5, -212.2], [598.4, -546.1, 125.3], [379.8, 566.1, -495.9], [-427.9, -339.5, 362.0], [105.0, 174.5, -134.6], [-864.1, -566.6, 666.6], [769.8, 252.3, -229.6], [-55.9, -30.7, -105.3], [245.8, -150.9, 99.4], [-86.5, -90.1, -30.9], [100.1, -409.1, -436.4], [17.0, 7.4, 79.9], [-75.1, -23.4, -9.1], [31.8, -50.1, 60.3], [-90.3, -60.1, -179.0], [-472.8, 343.3, 32.1], [-154.0, -104.8, 111.4], [45.9, 101.2, -139.1], [124.5, 128.3, -73.7]]}